# Reaction enthalpies from bond strengths, computed (gas phase, 298.15 K, bond dissociation enthalpies in kJ/mol, ±2 kJ/mol)

C#Cc1cnc(C(=O)O)cn1 + Cl -> O=C(O)Cl + C#Cc1cnccn1; broken C-C in C#Cc1cnc(C(=O)O)cn1 422.2, Cl-H in Cl 431.1; formed C-Cl in O=C(O)Cl 352.0, C-H in C#Cc1cnccn1 452.4; ΔH 853.3 - 804.4 = 48.9 kJ/mol

CSc1cnnnc1Br + C -> CSC + Brc1ccnnn1; broken S-C in CSc1cnnnc1Br 355.8, C-H in C 438.0; formed S-C in CSC 304.5, C-H in Brc1ccnnn1 471.2; ΔH 793.8 - 775.7 = 18.1 kJ/mol

CCOC(=O)NCCc1ccccc1 + Br -> BrCc1ccccc1 + CCOC(=O)NC; broken C-C in CCOC(=O)NCCc1ccccc1 304.6, Br-H in Br 364.7; formed C-Br in BrCc1ccccc1 244.8, C-H in CCOC(=O)NC 392.9; ΔH 669.3 - 637.7 = 31.6 kJ/mol